Proton affinity by substituent (calculated, gas phase, 298.15 K, ±0.5 kcal/mol)

substituent      molecule                       product                      proton affinity (kcal/mol)
nitro            O=Cc1cnccc1[N+](=O)[O-]        O=Cc1c[nH+]ccc1[N+](=O)[O-]  205.5
cyano            N#Cc1ccncc1C=O                 N#Cc1cc[nH+]cc1C=O           206.2
trifluoromethyl  O=Cc1cnccc1C(F)(F)F            O=Cc1c[nH+]ccc1C(F)(F)F      209.6
formyl           O=Cc1ccncc1C=O                 O=Cc1cc[nH+]cc1C=O           210.9
methylsulfonyl   CS(=O)(=O)c1ccncc1C=O          CS(=O)(=O)c1cc[nH+]cc1C=O    211.0
fluoro           O=Cc1cnccc1F                   O=Cc1c[nH+]ccc1F             213.5
carboxy          O=Cc1cnccc1C(=O)O              O=Cc1c[nH+]ccc1C(=O)O        213.9
chloro           O=Cc1cnccc1Cl                  O=Cc1c[nH+]ccc1Cl            214.4
carbamoyl        NC(=O)c1ccncc1C=O              NC(=O)c1cc[nH+]cc1C=O        214.5
bromo            O=Cc1cnccc1Br                  O=Cc1c[nH+]ccc1Br            214.8
acetyl           CC(=O)c1ccncc1C=O              CC(=O)c1cc[nH+]cc1C=O        215.2
H                3-formylpyridine, O=Cc1cccnc1  O=Cc1ccc[nH+]c1              215.8
methoxycarbonyl  COC(=O)c1ccncc1C=O             COC(=O)c1cc[nH+]cc1C=O       216.6
ethynyl          C#Cc1ccncc1C=O                 C#Cc1cc[nH+]cc1C=O           217.5
hydroxymethyl    O=Cc1cnccc1CO                  O=Cc1c[nH+]ccc1CO            219.0
mercapto         O=Cc1cnccc1S                   O=Cc1c[nH+]ccc1S             219.1
methyl           Cc1ccncc1C=O                   Cc1cc[nH+]cc1C=O             219.4
acetoxy          CC(=O)Oc1ccncc1C=O             CC(=O)Oc1cc[nH+]cc1C=O       219.4
hydroxy          O=Cc1cnccc1O                   O=Cc1c[nH+]ccc1O             219.5
vinyl            C=Cc1ccncc1C=O                 C=Cc1cc[nH+]cc1C=O           220.1
ethyl            CCc1ccncc1C=O                  CCc1cc[nH+]cc1C=O            220.6
aminomethyl      NCc1ccncc1C=O                  NCc1cc[nH+]cc1C=O            221.5
isopropyl        CC(C)c1ccncc1C=O               CC(C)c1cc[nH+]cc1C=O         221.7
phenyl           O=Cc1cnccc1-c1ccccc1           O=Cc1c[nH+]ccc1-c1ccccc1     221.9
benzyl           O=Cc1cnccc1Cc1ccccc1           O=Cc1c[nH+]ccc1Cc1ccccc1     221.9
cyclopropyl      O=Cc1cnccc1C1CC1               O=Cc1c[nH+]ccc1C1CC1         223.0
acetamido        CC(=O)Nc1ccncc1C=O             CC(=O)Nc1cc[nH+]cc1C=O       223.9
methylthio       CSc1ccncc1C=O                  CSc1cc[nH+]cc1C=O            224.0
tert-butyl       CC(C)(C)c1ccncc1C=O            CC(C)(C)c1cc[nH+]cc1C=O      224.1
methoxy          COc1ccncc1C=O                  COc1cc[nH+]cc1C=O            224.6
amino            Nc1ccncc1C=O                   Nc1cc[nH+]cc1C=O             228.1
dimethylamino    CN(C)c1ccncc1C=O               CN(C)c1cc[nH+]cc1C=O         233.1